**Calculated enthalpies of isomers of C10H6F3N (isolated molecules, 298.15 K, ±3 kJ/mol)**

isomer: enthalpy above the lowest of these (kJ/mol)
FC(F)(F)c1ccc2ncccc2c1: 0
FC(F)(F)c1cnc2ccccc2c1: 4
FC(F)(F)c1ccc2ccncc2c1: 6
FC(F)(F)c1cncc2ccccc12: 11